A distorted molecule, calculated positions (Å) and forces (eV/Å, ±0.009). Atoms in the order of the SMILES, hydrogens last

# C=C(C)[C@H]1C[C@H]1/C=C\S

Energy above the relaxed shape: 0.31 eV

atom  x (Å)  y (Å)  z (Å)  Fx (eV/Å)  Fy (eV/Å)  Fz (eV/Å)
C1    -1.70  -0.87  1.73   0.28       1.33       -2.23
C2    -1.07  -1.05  0.54   -0.79      0.01       1.13
C3    -0.21  -2.25  0.30   0.59       0.57       -1.09
C4    -1.14  -0.09  -0.61  -0.57      0.55       0.93
C5    -1.45  1.41   -0.41  1.85       -2.72      -1.21
C6    -0.03  0.88   -0.81  -0.61      1.08       -1.58
C7    1.06   1.03   0.14   1.52       0.03       0.09
C8    2.38   1.15   -0.18  -2.52      -0.28      -0.67
S9    2.90   1.11   -1.84  0.84       0.28       -0.15
H10   -1.61  -1.54  2.54   0.20       -0.93      0.83
H11   -2.31  0.01   1.89   0.05       -0.17      0.00
H12   0.82   -1.90  0.08   -0.53      -0.39      0.07
H13   -0.20  -2.92  1.12   0.08       -0.44      0.91
H14   -0.57  -2.83  -0.56  0.12       0.20       -0.08
H15   -1.53  -0.51  -1.53  0.02       -0.09      0.03
H16   -2.02  1.84   -1.18  -0.53      0.67       -0.47
H17   -1.54  1.73   0.58   -0.27      0.61       1.30
H18   0.23   1.07   -1.87  -0.16      -0.15      0.93
H19   0.79   1.00   1.17   0.00       -0.04      0.46
H20   3.11   1.21   0.57   0.93       0.15       0.97
H21   4.11   1.70   -1.62  -0.49      -0.27      -0.16